# Bond dissociation enthalpies (computed, isolated molecules, 298.15 K, some bonds left out, machine-learned potential, ±0.5 kcal/mol)

## C#CCC(N)(O)CC=O

bond	radicals formed	bond dissociation enthalpy (kcal/mol)
C-C	[C]#C + [CH2]C(N)(O)CC=O	126.4
C-C	C#C[CH2] + N[C](O)CC=O	74.9
C-N	C#CC[C](O)CC=O + [NH2] (amino radical)	87.9
C-O	C#CC[C](N)CC=O + [OH] (hydroxyl radical)	95.0
C-C	C#CC[C](N)O + [CH2]C=O	80.1
C-C	C#CCC([CH2])(N)O + [CH]=O (formyl radical)	85.4
C-H	[C]#CCC(N)(O)CC=O + [H] (hydrogen atom)	133.1
C-H	C#C[CH]C(N)(O)CC=O + [H] (hydrogen atom)	91.6
N-H	C#CCC([NH])(O)CC=O + [H] (hydrogen atom)	103.4
O-H	C#CCC(N)([O])CC=O + [H] (hydrogen atom)	108.4
C-H	C#CCC(N)(O)[CH]C=O + [H] (hydrogen atom)	93.8
C-H	C#CCC(N)(O)C[C]=O + [H] (hydrogen atom)	90.3

## CC(C)(C#N)CBr

bond	radicals formed	bond dissociation enthalpy (kcal/mol)
C-C	[CH3] (methyl radical) + C[C](C#N)CBr	79.4
C-C	C[C](C)CBr + [C]#N	111.6
C-C	C[C](C)C#N + [CH2]Br	78.2
C-Br	[CH2]C(C)(C)C#N + [Br] (bromine atom)	71.2
C-H	[CH2]C(C)(C#N)CBr + [H] (hydrogen atom)	103.8
C-H	CC(C)(C#N)[CH]Br + [H] (hydrogen atom)	100.1

## C#CCCCC=O

bond	radicals formed	bond dissociation enthalpy (kcal/mol)
C-C	[C]#C + [CH2]CCC=O	125.8
C-C	C#C[CH2] + [CH2]CC=O	79.1
C-C	C#CC[CH2] + [CH2]C=O	84.3
C-C	C#CCC[CH2] + [CH]=O (formyl radical)	84.5
C-H	[C]#CCCCC=O + [H] (hydrogen atom)	133.0
C-H	C#C[CH]CCC=O + [H] (hydrogen atom)	89.7
C-H	C#CC[CH]CC=O + [H] (hydrogen atom)	100.5
C-H	C#CCC[CH]C=O + [H] (hydrogen atom)	91.6
C-H	C#CCCC[C]=O + [H] (hydrogen atom)	89.6

## COC(=O)CC#CCF

bond	radicals formed	bond dissociation enthalpy (kcal/mol)
C-O	[CH3] (methyl radical) + [O]C(=O)CC#CCF	88.2
C-O	C[O] (methoxy radical) + O=[C]CC#CCF	100.3
C-C	CO[C]=O + [CH2]C#CCF	80.1
C-C	[CH2]C(=O)OC + [C]#CCF	119.5
C-C	[C]#CCC(=O)OC + [CH2]F	123.8
C-F	[CH2]C#CCC(=O)OC + [F] (fluorine atom)	98.0
C-H	[CH2]OC(=O)CC#CCF + [H] (hydrogen atom)	99.7
C-H	COC(=O)[CH]C#CCF + [H] (hydrogen atom)	85.4
C-H	COC(=O)CC#C[CH]F + [H] (hydrogen atom)	89.2

## NN1CCN(Br)CC1

bond	radicals formed	bond dissociation enthalpy (kcal/mol)
N-N	[NH2] (amino radical) + BrN1CC[N]CC1	64.5
Br-N	NN1CC[N]CC1 + [Br] (bromine atom)	48.8
N-H	[NH]N1CCN(Br)CC1 + [H] (hydrogen atom)	82.3
C-H	NN1[CH]CN(Br)CC1 + [H] (hydrogen atom)	93.7

## CC(C#N)OC(F)(F)F

bond	radicals formed	bond dissociation enthalpy (kcal/mol)
C-C	[CH3] (methyl radical) + N#C[CH]OC(F)(F)F	84.0
C-C	C[CH]OC(F)(F)F + [C]#N	112.5
C-O	C[CH]C#N + [O]C(F)(F)F	85.1
C-O	CC([O])C#N + F[C](F)F	103.8
C-F	CC(C#N)O[C](F)F + [F] (fluorine atom)	127.5
C-H	[CH2]C(C#N)OC(F)(F)F + [H] (hydrogen atom)	104.9
C-H	C[C](C#N)OC(F)(F)F + [H] (hydrogen atom)	90.6

## CC(=O)ONC(N)=S

bond	radicals formed	bond dissociation enthalpy (kcal/mol)
C-C	[CH3] (methyl radical) + NC(=S)NO[C]=O	95.4
C-O	C[C]=O (acetyl radical) + NC(=S)N[O]	63.6
N-O	CC([O])=O + [NH]C(N)=S	46.9
C-N	CC(=O)O[NH] + N[C]=S	76.6
C-N	CC(=O)ON[C]=S + [NH2] (amino radical)	94.7
C-H	[CH2]C(=O)ONC(N)=S + [H] (hydrogen atom)	98.6
N-H	CC(=O)O[N]C(N)=S + [H] (hydrogen atom)	88.1
N-H	CC(=O)ONC([NH])=S + [H] (hydrogen atom)	99.3

## CC=C=C[N+](=O)[O-]

bond	radicals formed	bond dissociation enthalpy (kcal/mol)
C-C	[CH3] (methyl radical) + [CH]=C=C[N+](=O)[O-]	81.0
C-H	[CH2]C=C=C[N+](=O)[O-] + [H] (hydrogen atom)	89.4
C-H	C[C]=C=C[N+](=O)[O-] + [H] (hydrogen atom)	85.9
C-H	CC=C=[C][N+](=O)[O-] + [H] (hydrogen atom)	102.9
C-N	[CH]=C=CC + O=[N+][O-]	47.9